One bond to hydrogen stretched or pressed: computed positions (Å) and forces (meV/Å, ±9); atoms in the order of the SMILES, hydrogens last

| molecule | bond | relaxed length (Å) | length (Å) | force on H, away from its neighbour (meV/Å) | energy above the relaxed shape (meV) |
| --- | --- | --- | --- | --- | --- |
| CC#C/C=N\CSC | C1–H9 | 1.089 | 1.001 | 3771 | 152 |
| C#CC[C@H](CCC)N=O | C1–H10 | 1.061 | 1.380 | -5513 | 1174 |
| N=C/C=C\Br | C4–H9 | 1.078 | 0.949 | 6807 | 388 |
| CC(=O)CC[C@H](C)OC(=O)CC#N | C11–H26 | 1.088 | 1.196 | -2679 | 161 |
| C=C[C@H](Oc1ccccc1)S/C=C\C(=O)O | C13–H27 | 1.078 | 1.293 | -4244 | 557 |
| C#C[C@H]1C=CCC[C@H]1c1ccc(C(F)(F)F)cc1 | C6–H24 | 1.094 | 0.963 | 6213 | 359 |
| CCC/C(O)=C/c1ccco1 | C6–H20 | 1.079 | 1.402 | -4842 | 1050 |

## CC#C/C=N\CSC

C1: at (1.642, -0.237, -2.582); force (-101, 3121, 1706)
C2: at (1.367, -0.447, -1.165); force (4, 64, -28)
C3: at (1.122, -0.621, 0.006); force (-16, -13, 59)
C4: at (0.890, -0.818, 1.410); force (17, -5, 21)
N5: at (-0.237, -0.992, 1.988); force (8, -3, 7)
C6: at (-1.430, -0.973, 1.171); force (1, -4, -29)
S7: at (-2.409, 0.505, 1.504); force (-6, 5, 3)
C8: at (-1.302, 1.750, 0.826); force (28, -19, -15)
H9: at (1.681, -1.114, -3.063); force (138, -3307, -1807)
H10: at (2.597, 0.268, -2.717); force (-19, 66, 35)
H11: at (0.863, 0.369, -3.038); force (-9, 75, 28)
H12: at (1.773, -0.821, 2.043); force (-16, 4, -12)
H13: at (-1.225, -1.039, 0.099); force (-3, 7, 15)
H14: at (-2.066, -1.803, 1.471); force (-4, -3, 5)
H15: at (-1.143, 1.594, -0.240); force (-3, 0, 16)
H16: at (-0.347, 1.744, 1.347); force (-13, 3, -4)
H17: at (-1.783, 2.712, 0.982); force (-7, 12, 1)

## C#CC[C@H](CCC)N=O

C1: at (1.488, 0.881, -2.746); force (4464, -1016, -3392)
C2: at (0.535, 1.100, -2.041); force (-129, 26, 88)
C3: at (-0.596, 1.362, -1.156); force (-24, 10, 8)
C4: at (-0.161, 1.359, 0.303); force (1, 13, 11)
C5: at (0.479, 0.060, 0.792); force (17, 16, 4)
C6: at (-0.381, -1.179, 0.583); force (-2, -25, 7)
C7: at (0.270, -2.414, 1.189); force (-19, -10, -5)
N8: at (-1.277, 1.662, 1.247); force (-11, -1, -14)
O9: at (-2.356, 1.802, 0.724); force (9, -1, 10)
H10: at (2.568, 0.636, -3.570); force (-4317, 978, 3287)
H11: at (-1.374, 0.616, -1.316); force (8, 7, 2)
H12: at (-1.040, 2.327, -1.402); force (-1, -8, 3)
H13: at (0.546, 2.173, 0.487); force (-2, -6, -4)
H14: at (1.432, -0.062, 0.276); force (0, -2, -10)
H15: at (0.701, 0.176, 1.854); force (-6, 2, 10)
H16: at (-1.365, -1.026, 1.032); force (-7, 1, 2)
H17: at (-0.542, -1.342, -0.483); force (-1, 1, -10)
H18: at (1.243, -2.600, 0.734); force (15, 3, -5)
H19: at (-0.344, -3.301, 1.041); force (2, 11, -3)
H20: at (0.423, -2.286, 2.260); force (1, 0, 9)

## N=C/C=C\Br

N1: at (1.585, 0.079, 1.482); force (19, -9, 7)
C2: at (0.914, -0.257, 0.447); force (-51, 38, 12)
C3: at (-0.390, 0.289, 0.074); force (99, -109, -59)
C4: at (-1.098, -0.036, -1.011); force (5979, -2652, 1507)
Br5: at (-0.552, -1.283, -2.304); force (20, -24, -15)
H6: at (1.080, 0.787, 2.017); force (-1, 1, 2)
H7: at (1.341, -1.007, -0.211); force (7, -3, -6)
H8: at (-0.824, 1.026, 0.740); force (-10, 24, 14)
H9: at (-1.942, 0.351, -1.207); force (-6060, 2734, -1464)

## CC(=O)CC[C@H](C)OC(=O)CC#N

C1: at (-1.553, 1.451, -1.932); force (4, 36, -15)
C2: at (-0.237, 0.872, -1.496); force (17, -17, 4)
O3: at (0.662, 1.569, -1.073); force (-6, -1, -15)
C4: at (-0.096, -0.632, -1.629); force (-11, -25, -1)
C5: at (1.061, -1.237, -0.845); force (-16, 6, 13)
C6: at (0.755, -1.479, 0.629); force (24, 0, -7)
C7: at (-0.300, -2.529, 0.889); force (-47, 33, 28)
O8: at (0.246, -0.251, 1.205); force (-26, 3, -7)
C9: at (1.158, 0.654, 1.562); force (40, 98, -44)
O10: at (2.343, 0.472, 1.618); force (11, -23, 9)
C11: at (0.531, 1.988, 1.925); force (1111, 1673, -1329)
C12: at (-0.905, 2.075, 1.679); force (143, 42, -17)
N13: at (-2.039, 2.156, 1.477); force (-63, -2, -13)
H14: at (-1.455, 2.520, -2.096); force (-5, -17, 1)
H15: at (-1.925, 0.955, -2.828); force (4, 1, 4)
H16: at (-2.274, 1.286, -1.130); force (-11, -2, 11)
H17: at (-1.054, -1.093, -1.378); force (14, 9, -7)
H18: at (0.042, -0.816, -2.699); force (-5, 3, 9)
H19: at (1.343, -2.197, -1.280); force (1, 3, -5)
H20: at (1.924, -0.576, -0.922); force (6, 5, 1)
H21: at (1.679, -1.731, 1.146); force (-6, -2, -2)
H22: at (0.011, -3.479, 0.461); force (15, -24, -10)
H23: at (-1.257, -2.246, 0.454); force (22, -10, 10)
H24: at (-0.443, -2.660, 1.960); force (3, -1, -21)
H25: at (0.742, 2.192, 2.974); force (34, 63, -71)
H26: at (1.090, 2.814, 1.265); force (-1254, -1849, 1478)

## C=C[C@H](Oc1ccccc1)S/C=C\C(=O)O

C1: at (-1.055, -1.055, -2.002); force (-7, -22, 24)
C2: at (-1.306, -1.356, -0.729); force (18, 15, -29)
C3: at (-0.724, -0.617, 0.435); force (4, 18, -1)
O4: at (0.067, 0.487, 0.051); force (7, -8, -10)
C5: at (-0.559, 1.691, -0.146); force (-3, 2, 1)
C6: at (-1.934, 1.846, -0.284); force (-21, 11, 9)
C7: at (-2.457, 3.124, -0.476); force (23, -15, -8)
C8: at (-1.624, 4.232, -0.543); force (-22, -25, 7)
C9: at (-0.247, 4.059, -0.416); force (31, 39, -4)
C10: at (0.287, 2.796, -0.216); force (-14, -16, -2)
S11: at (0.277, -1.708, 1.495); force (-24, -9, 53)
C12: at (1.460, -2.182, 0.323); force (165, -55, -176)
C13: at (2.510, -2.989, 0.550); force (2396, -757, -2871)
C14: at (2.745, -3.575, 1.866); force (226, -128, -92)
O15: at (2.040, -3.406, 2.836); force (-21, 37, -66)
O16: at (3.853, -4.346, 1.900); force (-20, 3, 46)
H17: at (-1.490, -1.636, -2.802); force (0, 4, -1)
H18: at (-0.418, -0.223, -2.265); force (5, 12, -3)
H19: at (-1.944, -2.190, -0.469); force (-14, -16, 3)
H20: at (-1.518, -0.293, 1.115); force (1, -7, -1)
H21: at (-2.596, 0.994, -0.269); force (6, 7, -1)
H22: at (-3.525, 3.242, -0.584); force (-5, 7, 3)
H23: at (-2.039, 5.217, -0.694); force (-4, 18, -6)
H24: at (0.414, 4.913, -0.466); force (-18, -25, 0)
H25: at (1.350, 2.643, -0.104); force (19, 2, 4)
H26: at (1.314, -1.766, -0.665); force (-15, 16, -5)
H27: at (3.339, -3.263, -0.404); force (-2714, 891, 3139)
H28: at (3.916, -4.680, 2.803); force (0, 2, -14)

## C#C[C@H]1C=CCC[C@H]1c1ccc(C(F)(F)F)cc1

C1: at (1.524, 1.337, -2.417); force (-2, 3, -13)
C2: at (1.743, 0.901, -1.314); force (-2, 1, 17)
C3: at (2.004, 0.397, 0.038); force (7, 14, -9)
C4: at (3.051, 1.247, 0.721); force (60, -19, -23)
C5: at (2.769, 2.096, 1.709); force (21, 61, -76)
C6: at (1.382, 2.339, 2.229); force (475, 2342, -5386)
C7: at (0.321, 1.748, 1.306); force (27, 83, -105)
C8: at (0.720, 0.334, 0.898); force (-12, 11, 14)
C9: at (-0.365, -0.461, 0.220); force (-23, 12, -8)
C10: at (-0.374, -1.850, 0.345); force (-29, -42, -22)
C11: at (-1.344, -2.623, -0.279); force (28, 29, 16)
C12: at (-2.328, -2.001, -1.039); force (-1, -22, 9)
C13: at (-3.358, -2.829, -1.745); force (24, 25, -28)
F14: at (-2.951, -3.185, -2.974); force (-4, -4, 9)
F15: at (-4.512, -2.170, -1.899); force (-14, 0, 2)
F16: at (-3.630, -3.961, -1.087); force (-4, -11, 5)
C17: at (-2.334, -0.619, -1.179); force (11, 6, 14)
C18: at (-1.357, 0.144, -0.552); force (-8, -22, -2)
H19: at (1.336, 1.710, -3.393); force (1, -2, 1)
H20: at (2.393, -0.620, -0.063); force (2, -5, -1)
H21: at (4.069, 1.144, 0.364); force (-30, -6, 12)
H22: at (3.577, 2.654, 2.166); force (11, -4, -5)
H23: at (1.223, 3.412, 2.349); force (10, 58, -110)
H24: at (1.300, 1.957, 3.109); force (-533, -2484, 5670)
H25: at (-0.652, 1.740, 1.797); force (-6, -5, 13)
H26: at (0.235, 2.371, 0.412); force (-28, -22, 0)
H27: at (1.002, -0.207, 1.807); force (9, -16, 3)
H28: at (0.384, -2.334, 0.947); force (4, -1, 9)
H29: at (-1.345, -3.697, -0.165); force (-2, 2, 0)
H30: at (-3.104, -0.140, -1.766); force (-1, 4, -5)
H31: at (-1.371, 1.217, -0.668); force (3, 14, -2)

## CCC/C(O)=C/c1ccco1

C1: at (1.039, -0.466, -2.807); force (-5, 0, 1)
C2: at (2.022, 0.467, -2.115); force (-5, 20, -12)
C3: at (2.131, 0.198, -0.613); force (75, -6, -14)
C4: at (0.847, 0.437, 0.109); force (226, -406, -27)
O5: at (0.443, 1.726, 0.000); force (-72, 17, 42)
C6: at (0.170, -0.522, 0.770); force (1655, -3817, 4)
C7: at (-1.078, -0.365, 1.472); force (22, -338, 75)
C8: at (-1.874, -1.243, 2.145); force (1, -50, 11)
C9: at (-2.996, -0.499, 2.628); force (-1, -31, 5)
C10: at (-2.813, 0.777, 2.221); force (-21, 42, 9)
O11: at (-1.648, 0.884, 1.514); force (65, 44, -56)
H12: at (0.035, -0.350, -2.400); force (7, -3, -4)
H13: at (1.332, -1.508, -2.673); force (-4, -3, 4)
H14: at (0.994, -0.266, -3.877); force (1, 5, 2)
H15: at (3.013, 0.355, -2.557); force (-4, 2, 4)
H16: at (1.721, 1.504, -2.267); force (4, -6, -2)
H17: at (2.446, -0.831, -0.438); force (-19, 34, -1)
H18: at (2.891, 0.856, -0.183); force (-15, 2, -8)
H19: at (-0.388, 1.836, 0.479); force (-14, 19, 1)
H20: at (0.716, -1.813, 0.781); force (-1918, 4446, -18)
H21: at (-1.678, -2.293, 2.274); force (3, 34, -6)
H22: at (-3.827, -0.867, 3.201); force (8, 7, -4)
H23: at (-3.374, 1.685, 2.339); force (9, -11, -5)